**Calculated tautomeric equilibria (isolated molecules, 298.15 K, ±0.2 to 0.7 kcal/mol)**

tautomer A,tautomer B,ΔH (A to B) (kcal/mol),ΔG (A to B) (kcal/mol)
O=CCCC(Cl)CC(=O)O,OC=CCC(Cl)C=C(O)O,32.2,32.4
O=CCCC(Cl)CC(=O)O,O=C(O)CC(Cl)CC=CO,6.2,7.6
O=CCCC(Cl)CC(=O)O,O=CCCC(Cl)C=C(O)O,21.8,23.0
COC(Oc1ccc(NO)nn1)c1cnns1,COC(Oc1ccc(=NO)[nH]n1)c1cnns1,-1.7,-1.6
COC(Oc1ccc(NO)nn1)c1cnns1,COC(OC1=CC=C(N=O)NN1)c1cnns1,38.0,37.9
O=C1CC1,OC1=CC1,22.8,22.0
CC(=O)COC(=O)OCc1ccc(C)cc1,CC(O)=COC(=O)OCc1ccc(C)cc1,9.1,8.9
CC(=O)COC(=O)OCc1ccc(C)cc1,C=C(O)COC(=O)OCc1ccc(C)cc1,10.1,10.8